Proton affinities (computed, gas phase, 298.15 K, ±1.9 kJ/mol):

C=CN(CCO)C(=O)O:

ion formed,atom,proton affinity (kJ/mol)
C=CN(CCO)C(O)=[OH+],O,889

CN(C)c1ccns1:

ion formed,atom,proton affinity (kJ/mol)
CN(C)c1cc[nH+]s1,N,950
C[NH+](C)c1ccns1,N,877

CN(C)CC=CS:

ion formed,atom,proton affinity (kJ/mol)
C[NH+](C)CC=CS,N,959